## Computed reaction energies (gas phase, 298.15 K, ±3 kJ/mol)

| reaction | type | ΔH (kJ/mol) |
| --- | --- | --- |
| CS(=O)CC(N)N=O + C (methane) → CCS(C)=O + NCN=O | exchange of groups with methane | 19 |
| CN(C)CC=CC(N)=O + C (methane) → CC=CCN(C)C + NC=O (formamide) | exchange of groups with methane | 37 |
| CC(C)c1ccc(ON=O)cc1 + ClCl (chlorine) → CC(C)c1ccc(ON=O)c(Cl)c1 + Cl (hydrogen chloride) | chlorination of the aromatic ring | -115 |